# Conformers of CC(C)c1ccc(C(C)C)o1, computed (isolated molecules, atoms numbered as in the SMILES, hydrogens last, from a machine-learned potential, ±0.1 kcal/mol)

conformer: shape, energy above the lowest (kcal/mol)
- 1: C1-C2-C4-C5 121°; C6-C7-C8-C9 119°, 0.00
- 2: C1-C2-C4-C5 -112°; C6-C7-C8-C9 6°, 0.30
- 3: C1-C2-C4-C5 -118°; C6-C7-C8-C9 -118°, 0.51